Calculated proton affinities (gas phase, 298.15 K, from a machine-learned potential, ±0.02 eV)

COCCc1cccc(O)c1:

ion formed	atom	proton affinity (eV)
C[OH+]CCc1cccc(O)c1	O	8.816
COCCc1cccc([OH2+])c1	O	7.947

COCCc1cccc(OC(C)=O)c1:

ion formed	atom	proton affinity (eV)
C[OH+]CCc1cccc(OC(C)=O)c1	O	9.124
COCCc1cccc(OC(C)=[OH+])c1	O	8.883
COCCc1cccc([OH+]C(C)=O)c1	O	8.083

COCCc1cccc(OC)c1:

ion formed	atom	proton affinity (eV)
COc1cccc(CC[OH+]C)c1	O	8.881
COCCc1cccc([OH+]C)c1	O	8.352

COCCc1cccc(S(C)(=O)=O)c1:

ion formed	atom	proton affinity (eV)
COCCc1cccc(S(C)(=O)=[OH+])c1	O	8.784
C[OH+]CCc1cccc(S(C)(=O)=O)c1	O	8.632

COCCc1cccc(S)c1:

ion formed	atom	proton affinity (eV)
C[OH+]CCc1cccc(S)c1	O	8.749
COCCc1cccc([SH2+])c1	S	8.417

COCCc1cccc(SC)c1:

ion formed	atom	proton affinity (eV)
COCCc1cccc([SH+]C)c1	S	8.927
C[OH+]CCc1cccc(SC)c1	O	8.830

COc1cccc(CCBr)c1:

ion formed	atom	proton affinity (eV)
C[OH+]c1cccc(CCBr)c1	O	8.179

COc1cccc(CCC(C)(C)C)c1:

ion formed	atom	proton affinity (eV)
C[OH+]c1cccc(CCC(C)(C)C)c1	O	8.264

COc1cccc(CCC(C)C)c1:

ion formed	atom	proton affinity (eV)
C[OH+]c1cccc(CCC(C)C)c1	O	8.248

COc1cccc(CCC2CC2)c1:

ion formed	atom	proton affinity (eV)
C[OH+]c1cccc(CCC2CC2)c1	O	8.261

COc1cccc(CCCl)c1:

ion formed	atom	proton affinity (eV)
C[OH+]c1cccc(CCCl)c1	O	8.216

COc1cccc(CCN(C)C)c1:

ion formed	atom	proton affinity (eV)
COc1cccc(CC[NH+](C)C)c1	N	10.278
C[OH+]c1cccc(CCN(C)C)c1	O	8.384